## Tautomers, computed (gas phase, 298.15 K, ±0.014 eV)

tautomer A: tautomer B | ΔH (A to B) (eV) | ΔG (A to B) (eV)
- CC(C)c1c[nH]nn1: CC(C)c1cnn[nH]1 | 0.026 | 0.022
- CC(C)c1c[nH]nn1: CC(C)c1cn[nH]n1 | -0.145 | -0.143
- Oc1cncnn1: O=C1CN=CN=N1 | 1.224 | 1.197
- Oc1cncnn1: O=c1cncn[nH]1 | -0.221 | -0.225
- N#Cc1cc[nH]n1: N#Cc1ccn[nH]1 | 0.040 | 0.037